Tautomers (computed, gas phase, 298.15 K, ±0.5 kcal/mol)

| tautomer A | tautomer B | ΔH (A to B) (kcal/mol) | ΔG (A to B) (kcal/mol) | B at equilibrium (%) |
| --- | --- | --- | --- | --- |
| N#CC1=C(O)CCC(C#N)C1 | N#CC1CCC(=O)C(C#N)C1 | -0.5 | -0.7 | 77 |
| N#CC1CC=C(O)C(C#N)C1 | N#CC1CCC(=O)C(C#N)C1 | -8.0 | -8.0 | >99 |
| N#CC1CC=C(O)C(=C(O)O)C1 | N#CC1CCC(=O)C(C(=O)O)C1 | -23.9 | -24.0 | >99 |
| N#CC1CC=C(O)C(C(=O)O)C1 | N#CC1CCC(=O)C(C(=O)O)C1 | -8.4 | -8.7 | >99 |
| N#CC1CCC(O)=C(C(=O)O)C1 | N#CC1CCC(=O)C(C(=O)O)C1 | 3.8 | 3.0 | <1 |